## Calculated conformers (gas phase, atoms numbered as in the SMILES, hydrogens last, ±0.1 kcal/mol)

### CO/C=C(\O)CC#N

conformer,shape,ΔE (kcal/mol)
1,C1-O2-C3-C4 -150°; C3-C4-O5-H13 0°; C3-C4-C6-C7 -4°,0.00
2,C1-O2-C3-C4 180°; C3-C4-O5-H13 0°; C3-C4-C6-C7 0°,0.15
3,C1-O2-C3-C4 147°; C3-C4-O5-H13 -2°; C3-C4-C6-C7 117°,1.23
4,C1-O2-C3-C4 159°; C3-C4-O5-H13 -148°; C3-C4-C6-C7 130°,5.69
5,C1-O2-C3-C4 -170°; C3-C4-O5-H13 -144°; C3-C4-C6-C7 129°,5.82

### CC#C[C@@H]1N[C@@H]1c1cccs1

conformer,shape,ΔE (kcal/mol)
1,N5-C6-C7-C8 29°,0.00
2,N5-C6-C7-C8 179°,0.07
3,N5-C6-C7-C8 -2°,0.22

### CC#C[C@@H]1N[C@H]1c1cccs1

conformer,shape,ΔE (kcal/mol)
1,N5-C6-C7-C8 1°,0.00
2,N5-C6-C7-C8 129°,1.34
3,N5-C6-C7-C8 99°,2.03
4,N5-C6-C7-C8 -56°,2.37

### C=C(C)/C=N\Cc1ccncc1

conformer,shape,ΔE (kcal/mol)
1,C1-C2-C4-N5 -52°; C4-N5-C6-C7 106°; N5-C6-C7-C8 -152°,0.00
2,C1-C2-C4-N5 49°; C4-N5-C6-C7 143°; N5-C6-C7-C8 23°,0.19
3,C1-C2-C4-N5 -164°; C4-N5-C6-C7 174°; N5-C6-C7-C8 13°,0.96

### CNC[C@@](C)(Oc1cnco1)[C@@H]1[C@H]2CCCO[C@@H]2S[C@@H]1C(F)F

conformer,shape,ΔE (kcal/mol)
1,C1-N2-C3-C4 168°; N2-C3-C4-C5 61°; C3-C4-O6-C7 -78°; C4-O6-C7-C8 94°; C3-C4-C12-C13 -71°; C12 on C13 equatorial; S19 on C18 equatorial,0.00
2,C1-N2-C3-C4 171°; N2-C3-C4-C5 -66°; C3-C4-O6-C7 -102°; C4-O6-C7-C8 47°; C3-C4-C12-C13 175°; C12 on C13 equatorial; S19 on C18 equatorial,0.70
3,C1-N2-C3-C4 -179°; N2-C3-C4-C5 179°; C3-C4-O6-C7 -153°; C4-O6-C7-C8 122°; C3-C4-C12-C13 38°; C12 on C13 equatorial; S19 on C18 equatorial,1.49
4,C1-N2-C3-C4 171°; N2-C3-C4-C5 42°; C3-C4-O6-C7 -72°; C4-O6-C7-C8 13°; C3-C4-C12-C13 179°; C12 on C13 equatorial; S19 on C18 equatorial,1.70
5,C1-N2-C3-C4 -100°; N2-C3-C4-C5 46°; C3-C4-O6-C7 71°; C4-O6-C7-C8 139°; C3-C4-C12-C13 175°; C12 on C13 equatorial; S19 on C18 equatorial,2.23

### CNC[C@@](C)(Oc1cnco1)[C@@H]1[C@H]2CCCO[C@H]2S[C@H]1C(F)F

conformer,shape,ΔE (kcal/mol)
1,C1-N2-C3-C4 -178°; N2-C3-C4-C5 -57°; C3-C4-O6-C7 65°; C4-O6-C7-C8 110°; C3-C4-C12-C13 -171°; C12 on C13 equatorial; S19 on C18 axial,0.00
2,C1-N2-C3-C4 -161°; N2-C3-C4-C5 68°; C3-C4-O6-C7 -176°; C4-O6-C7-C8 16°; C3-C4-C12-C13 77°; C12 on C13 axial; S19 on C18 equatorial,1.15
3,C1-N2-C3-C4 171°; N2-C3-C4-C5 -67°; C3-C4-O6-C7 -116°; C4-O6-C7-C8 80°; C3-C4-C12-C13 -175°; C12 on C13 equatorial; S19 on C18 axial,1.32
4,C1-N2-C3-C4 174°; N2-C3-C4-C5 -171°; C3-C4-O6-C7 -54°; C4-O6-C7-C8 90°; C3-C4-C12-C13 55°; C12 on C13 equatorial; S19 on C18 axial,1.45
5,C1-N2-C3-C4 169°; N2-C3-C4-C5 44°; C3-C4-O6-C7 -63°; C4-O6-C7-C8 -83°; C3-C4-C12-C13 -174°; C12 on C13 axial; S19 on C18 equatorial,3.01